# Calculated conformers (gas phase, atoms numbered as in the SMILES, hydrogens last, ±0.004 eV)

## ClCC/N=C\Oc1ccccc1

conformer	shape	energy above the lowest (eV)
1	Cl1-C2-C3-N4 68°; C2-C3-N4-C5 -110°; N4-C5-O6-C7 159°; C5-O6-C7-C8 140°	0.000
2	Cl1-C2-C3-N4 -68°; C2-C3-N4-C5 112°; N4-C5-O6-C7 -161°; C5-O6-C7-C8 43°	0.000
3	Cl1-C2-C3-N4 180°; C2-C3-N4-C5 177°; N4-C5-O6-C7 171°; C5-O6-C7-C8 -48°	0.003
4	Cl1-C2-C3-N4 68°; C2-C3-N4-C5 -146°; N4-C5-O6-C7 164°; C5-O6-C7-C8 135°	0.016
5	Cl1-C2-C3-N4 -69°; C2-C3-N4-C5 150°; N4-C5-O6-C7 170°; C5-O6-C7-C8 -47°	0.033

## C#C[C@H]1CCC[C@H](N)O1

conformer	shape	energy above the lowest (eV)
1	C6-C7-N8-H19 -180°; C2 on C3 axial; N8 on C7 equatorial	0.000
2	C6-C7-N8-H19 -55°; C2 on C3 equatorial; N8 on C7 axial	0.122
3	C6-C7-N8-H19 51°; C2 on C3 equatorial; N8 on C7 axial	0.144
4	C6-C7-N8-H19 57°; C2 on C3 axial; N8 on C7 equatorial	0.164
5	C6-C7-N8-H19 78°; C2 on C3 axial; N8 on C7 equatorial	0.193

## CN(C)[C@H]1CCC[C@@H]1Cl

conformer	shape	energy above the lowest (eV)
1	C1-N2-C4-C5 175°	0.000
2	C1-N2-C4-C5 -171°	0.044
3	C1-N2-C4-C5 -69°	0.057

## CC(=O)C[C@H]1CCC=C1c1cccs1

conformer	shape	energy above the lowest (eV)
1	C1-C2-C4-C5 -173°; C2-C4-C5-C6 74°; C8-C9-C10-C11 -172°	0.000
2	C1-C2-C4-C5 -103°; C2-C4-C5-C6 -61°; C8-C9-C10-C11 -170°	0.015
3	C1-C2-C4-C5 83°; C2-C4-C5-C6 71°; C8-C9-C10-C11 -172°	0.038
4	C1-C2-C4-C5 -171°; C2-C4-C5-C6 67°; C8-C9-C10-C11 -151°	0.039